Relaxed molecules, calculated positions (Å). Atoms in the order of the SMILES, hydrogens last

**C=C(/C=C\Cl)N(C)C**

atom x y z
C1 0.95 -0.57 -1.44
C2 0.27 -0.48 -0.28
C3 -0.69 -1.51 0.14
C4 -1.65 -2.10 -0.57
Cl5 -2.05 -1.73 -2.20
N6 0.49 0.52 0.68
C7 -0.71 1.16 1.20
C8 1.52 1.49 0.37
H9 0.79 -1.43 -2.08
H10 1.66 0.17 -1.75
H11 -0.60 -1.84 1.17
H12 -2.28 -2.86 -0.14
H13 -0.46 1.73 2.09
H14 -1.45 0.41 1.46
H15 -1.16 1.84 0.46
H16 1.66 2.14 1.23
H17 1.26 2.10 -0.50
H18 2.46 0.97 0.16

**CCC(O)(O)P(C)C**

atom x y z
C1 -1.65 -1.93 -0.45
C2 -0.89 -0.75 0.14
C3 0.08 -0.11 -0.84
O4 1.03 -1.04 -1.33
O5 -0.71 0.40 -1.89
P6 1.16 1.29 -0.20
C7 2.10 0.44 1.12
C8 -0.07 2.22 0.81
H9 -0.99 -2.75 -0.71
H10 -2.36 -2.31 0.28
H11 -2.20 -1.63 -1.34
H12 -1.59 0.02 0.46
H13 -0.32 -1.07 1.02
H14 0.53 -1.75 -1.75
H15 -0.11 0.85 -2.50
H16 2.74 1.17 1.62
H17 1.45 -0.02 1.87
H18 2.73 -0.32 0.67
H19 -0.46 1.64 1.64
H20 0.42 3.11 1.20
H21 -0.89 2.54 0.16